Vibrations, calculated (isolated molecules, harmonic)

**N#Cc1ccc(CC(=O)/C=C(\O)Br)cc1, C11H8BrNO2**

Harmonic vibrations (cm^-1): 12, 25, 45, 86, 128, 143, 162, 177, 244, 292, 316, 376, 388, 407, 412, 461, 548, 553, 578, 621, 655, 676, 723, 766, 788, 826, 842, 857, 886, 931, 974, 976, 977, 995, 1042, 1119, 1136, 1147, 1200, 1217, 1227, 1258, 1302, 1322, 1351, 1374, 1442, 1455, 1483, 1546, 1611, 1615, 1657, 1674, 2282, 2912, 3067, 3128, 3184, 3190, 3210, 3212, 3248
Zero-point energy: 4.492 eV
Entropy at 298.15 K (vibrations below 60 cm^-1 counted as 60): 496.7 J/(mol K)
Rotational constants (GHz): 0.845, 0.174, 0.159

**N#Cc1ccc(CC(=O)/C=C(/O)Cl)cc1, C11H8ClNO2**

Harmonic vibrations (cm^-1): 18, 21, 27, 66, 108, 138, 162, 169, 230, 308, 332, 344, 381, 407, 408, 454, 470, 548, 555, 571, 604, 656, 668, 714, 722, 780, 825, 837, 857, 876, 938, 955, 976, 994, 1042, 1097, 1133, 1199, 1200, 1215, 1219, 1229, 1281, 1298, 1321, 1349, 1406, 1445, 1479, 1547, 1612, 1660, 1670, 1752, 2281, 3060, 3126, 3182, 3184, 3194, 3209, 3210, 3816
Zero-point energy: 4.497 eV
Entropy at 298.15 K (vibrations below 60 cm^-1 counted as 60): 498.9 J/(mol K)
Rotational constants (GHz): 1.061, 0.233, 0.220

**N#Cc1ccc(CC(=O)/C=C(/O)[SiH3])cc1, C11H11NO2Si**

Harmonic vibrations (cm^-1): 19, 24, 32, 82, 104, 125, 152, 182, 236, 305, 325, 330, 372, 407, 409, 413, 452, 474, 548, 555, 574, 610, 631, 656, 682, 693, 722, 726, 791, 834, 846, 858, 880, 898, 942, 969, 978, 995, 1002, 1019, 1042, 1106, 1134, 1200, 1201, 1217, 1227, 1232, 1297, 1315, 1331, 1353, 1422, 1446, 1482, 1546, 1591, 1613, 1658, 1702, 2111, 2277, 2280, 2295, 3066, 3128, 3184, 3189, 3197, 3210, 3211, 3766
Zero-point energy: 5.200 eV
Entropy at 298.15 K (vibrations below 60 cm^-1 counted as 60): 505.8 J/(mol K)
Rotational constants (GHz): 1.104, 0.232, 0.229

**N#Cc1ccc(CC(=O)/C=C(\O)[SiH3])cc1, C11H11NO2Si**

Harmonic vibrations (cm^-1): 15, 26, 37, 80, 101, 126, 138, 153, 158, 247, 276, 320, 380, 382, 407, 408, 450, 481, 548, 553, 586, 655, 657, 671, 713, 726, 776, 808, 827, 843, 857, 886, 910, 916, 934, 953, 962, 972, 976, 994, 1041, 1117, 1141, 1155, 1200, 1216, 1227, 1252, 1300, 1321, 1350, 1391, 1430, 1446, 1480, 1546, 1612, 1619, 1657, 1676, 2269, 2279, 2280, 2282, 3064, 3126, 3183, 3186, 3207, 3209, 3210, 3300
Zero-point energy: 5.188 eV
Entropy at 298.15 K (vibrations below 60 cm^-1 counted as 60): 513.7 J/(mol K)
Rotational constants (GHz): 0.916, 0.241, 0.217

**N#Cc1ccc(CC(=O)/C=C\O)cc1, C11H9NO2**

Harmonic vibrations (cm^-1): 24, 27, 40, 91, 135, 154, 236, 251, 322, 369, 380, 407, 413, 469, 525, 548, 560, 651, 657, 722, 745, 776, 804, 838, 857, 882, 914, 916, 968, 976, 995, 1027, 1042, 1114, 1119, 1141, 1200, 1217, 1228, 1250, 1291, 1303, 1323, 1351, 1412, 1445, 1481, 1493, 1547, 1612, 1639, 1659, 1696, 2282, 3065, 3126, 3183, 3188, 3188, 3210, 3211, 3226, 3287
Zero-point energy: 4.786 eV
Entropy at 298.15 K (vibrations below 60 cm^-1 counted as 60): 463.7 J/(mol K)
Rotational constants (GHz): 1.627, 0.308, 0.300

**NC(=O)/C(O)=C/C(=O)CC1CC1, C8H11NO3**

Harmonic vibrations (cm^-1): 29, 41, 64, 89, 141, 153, 191, 283, 286, 306, 363, 376, 427, 488, 530, 563, 630, 650, 718, 781, 790, 818, 842, 859, 886, 903, 930, 943, 975, 1009, 1052, 1080, 1098, 1102, 1134, 1140, 1203, 1220, 1242, 1270, 1313, 1375, 1417, 1421, 1448, 1474, 1480, 1519, 1612, 1659, 1704, 1774, 3046, 3112, 3145, 3150, 3167, 3173, 3232, 3235, 3245, 3611, 3752
Zero-point energy: 5.063 eV
Entropy at 298.15 K (vibrations below 60 cm^-1 counted as 60): 459.2 J/(mol K)
Rotational constants (GHz): 2.011, 0.434, 0.391